## Reaction thermochemistry, calculated (gas phase, 298.15 K, ±0.019 to 0.04 eV)

{"reaction": "O=C(CC1CO1)OO[N+](=O)[O-] + chlorine (ClCl) = O=C(CC1OC1Cl)OO[N+](=O)[O-] + hydrogen chloride (Cl)", "type": "chlorination of a saturated carbon", "heat_of_reaction_ev": -1.311, "gibbs_energy_of_reaction_ev": -1.274}
{"reaction": "O=C(CC1CO1)OO[N+](=O)[O-] + water (O) = O=C(CC(O)CO)OO[N+](=O)[O-]", "type": "opening of the epoxide with water", "heat_of_reaction_ev": -1.084, "gibbs_energy_of_reaction_ev": -0.601}
{"reaction": "CSC(CN)CC(=O)O + methane (C) = propionic acid (CCC(=O)O) + CSCCN", "type": "exchange of groups with methane", "heat_of_reaction_ev": 0.156, "gibbs_energy_of_reaction_ev": -0.024}
{"reaction": "CSC(CN)CC(=O)O = CSC(C)CN + carbon dioxide (O=C=O)", "type": "loss of carbon dioxide", "heat_of_reaction_ev": -0.304, "gibbs_energy_of_reaction_ev": -0.830}
{"reaction": "SCC=NCS + methane (C) = CC=NCS + methanethiol (CS)", "type": "exchange of groups with methane", "heat_of_reaction_ev": 0.132, "gibbs_energy_of_reaction_ev": 0.037}
{"reaction": "SCC=NCS + hydrogen ([H][H]) = SCCNCS", "type": "hydrogenation of the C=N bond", "heat_of_reaction_ev": -0.942, "gibbs_energy_of_reaction_ev": -0.566}
{"reaction": "N#Cc1cccc(CCC2CC2)c1 + methane (C) = ethylcyclopropane (CCC1CC1) + Cc1cccc(C#N)c1", "type": "exchange of groups with methane", "heat_of_reaction_ev": 0.147, "gibbs_energy_of_reaction_ev": 0.009}
{"reaction": "N#Cc1cccc(CCC2CC2)c1 + nitric acid (O[N+](=O)[O-]) = N#Cc1cc(CCC2CC2)ccc1[N+](=O)[O-] + water (O)", "type": "nitration of the aromatic ring with nitric acid", "heat_of_reaction_ev": -1.046, "gibbs_energy_of_reaction_ev": -0.975}